Calculated dissociation curves (gas phase, molecules kept rigid in the shapes that they have in contact, zero with the same shapes far apart, from a machine-learned potential, ±0.1 kcal/mol)

**c1c[nH]cn1 and C=O, H···O**

distance (Å)	energy (kcal/mol)
1.61	-1.7
1.81	-5.1
2.01	-5.9
2.21	-5.5
2.41	-4.7
2.71	-3.6
3.01	-2.7
3.51	-1.7
4.01	-1.1
5.01	-0.6
6.01	-0.3
8.01	-0.1

**CCO and Br, O···Br**

distance (Å)	energy (kcal/mol)
2.85	-2.5
3.05	-5.7
3.25	-6.4
3.45	-6.0
3.65	-5.2
3.95	-3.9
4.25	-2.9
4.75	-1.7
5.25	-1.0
6.25	-0.4
7.25	-0.2
9.25	-0.1

**[NH4+] and CC(C)=O, H···O**

distance (Å)	energy (kcal/mol)
1.17	-13.5
1.37	-26.0
1.57	-28.6
1.77	-27.2
1.97	-24.5
2.27	-20.1
2.57	-16.3
3.07	-11.9
3.57	-9.0
4.57	-5.7
5.57	-3.9
7.57	-2.2

**[NH4+] and OO, H···O**

distance (Å)	energy (kcal/mol)
1.34	-10.4
1.54	-18.6
1.74	-20.3
1.94	-19.4
2.14	-17.6
2.44	-14.6
2.74	-12.0
3.24	-9.0
3.74	-6.9
4.74	-4.5
5.74	-3.1
7.74	-1.8

**CCC(C)(C)F and C=O, F···C**

distance (Å)	energy (kcal/mol)
2.38	-1.8
2.58	-3.5
2.78	-3.8
2.98	-3.6
3.18	-3.2
3.48	-2.5
3.78	-1.9
4.28	-1.2
4.78	-0.8
5.78	-0.4
6.78	-0.2
8.78	-0.1

**C=CCCCCl and c1ccoc1, Cl···C**

distance (Å)	energy (kcal/mol)
3.34	-2.7
3.54	-4.2
3.74	-4.6
3.94	-4.3
4.14	-3.9
4.44	-3.1
4.74	-2.4
5.24	-1.6
5.74	-1.0
6.74	-0.5
7.74	-0.2
9.74	-0.1